# Computed conformers (isolated molecules, atoms numbered as in the SMILES, hydrogens last, ±0.4 kJ/mol)

## CC(=O)Oc1ccc(N)cc1

conformer	shape	energy above the lowest (kJ/mol)
1	C1-C2-O4-C5 180°; C2-O4-C5-C6 -114°; C7-C8-N9-H17 27°	0.00
2	C1-C2-O4-C5 -1°; C2-O4-C5-C6 -91°; C7-C8-N9-H17 -156°	14.47

## O=C(N[C@H]1O[C@H]2CC[C@@H]12)N[C@H]1CS[C@H](C(F)(F)F)O[C@H]1O

conformer	shape	energy above the lowest (kJ/mol)
1	O1-C2-N3-C4 173°; C2-N3-C4-O5 66°; O1-C2-N10-C11 -6°; C2-N10-C11-C12 -57°; S13-C14-C15-F16 57°; N10 on C11 equatorial; C15 on C14 equatorial; O21 on C20 axial; hydrogen bond N10-H···O5 2.16 Å; hydrogen bond O21-H···O1 1.73 Å	0.00
2	O1-C2-N3-C4 13°; C2-N3-C4-O5 100°; O1-C2-N10-C11 14°; C2-N10-C11-C12 78°; S13-C14-C15-F16 -57°; N10 on C11 axial; C15 on C14 axial; O21 on C20 equatorial	1.44
3	O1-C2-N3-C4 0°; C2-N3-C4-O5 169°; O1-C2-N10-C11 2°; C2-N10-C11-C12 164°; S13-C14-C15-F16 -55°; N10 on C11 axial; C15 on C14 axial; O21 on C20 equatorial; hydrogen bond O21-H···O1 1.78 Å	3.31
4	O1-C2-N3-C4 -1°; C2-N3-C4-O5 157°; O1-C2-N10-C11 -8°; C2-N10-C11-C12 160°; S13-C14-C15-F16 -62°; N10 on C11 equatorial; C15 on C14 equatorial; O21 on C20 axial	6.30
5	O1-C2-N3-C4 -5°; C2-N3-C4-O5 161°; O1-C2-N10-C11 -13°; C2-N10-C11-C12 -53°; S13-C14-C15-F16 58°; N10 on C11 equatorial; C15 on C14 equatorial; O21 on C20 axial; hydrogen bond O21-H···O1 1.73 Å	7.79

## NCc1c(N)cc(O)c2ncoc12

conformer	shape	energy above the lowest (kJ/mol)
1	H14-N1-C2-C3 -180°; N1-C2-C3-C4 58°; C3-C4-N5-H18 -165°; C6-C7-O8-H21 180°; hydrogen bond N5-H···N1 2.16 Å	0.00
2	H14-N1-C2-C3 -64°; N1-C2-C3-C4 -70°; C3-C4-N5-H18 -163°; C6-C7-O8-H21 -180°	11.77
3	H14-N1-C2-C3 -65°; N1-C2-C3-C4 -85°; C3-C4-N5-H18 159°; C6-C7-O8-H21 -180°	16.23